Enthalpies of isomers, computed (isolated molecules, 298.15 K, machine-learned potential, ±0.2 kcal/mol):

C10H12ClOP

isomer: relative enthalpy (kcal/mol)
CP(C)[C@H]1O[C@@H]1c1ccc(Cl)cc1: 0.0
CP(C)[C@H]1O[C@H]1c1ccc(Cl)cc1: 1.3

C11H22

CC[C@H]1CCC[C@@H]1C(C)(C)C: 0.0
CC[C@H]1CCC[C@H]1C(C)(C)C: 4.2

C4H5BN2O2

OB(O)c1cccnn1: 2.8
OB(O)c1ccnnc1: 0.0

C9H15NO3

O=C(O)[C@]12CCCC[C@@H]1OCNC2: 0.0
O=C(O)[C@]12CCCC[C@H]1OCNC2: 0.5